Tautomers, computed (isolated molecules, 298.15 K, from a machine-learned potential, ±0.7 kcal/mol)

tautomer A	tautomer B	ΔH (A to B) (kcal/mol)	ΔG (A to B) (kcal/mol)	B at equilibrium (%)
CC(=O)c1coc(Cc2ccccc2)n1	C=C(O)c1coc(Cc2ccccc2)n1	10.9	11.6	<1
CC(=O)c1coc(Cc2ccccc2)n1	CC(=O)C1=COC(=Cc2ccccc2)N1	18.2	17.9	<1
CC(=O)c1coc(Cc2ccccc2)n1	C=C(O)C1=COC(=Cc2ccccc2)N1	31.3	31.9	<1